Enthalpies of homolysis of C=CN1CCOC(N)C1 (computed, isolated molecules, 298.15 K, ±2 kJ/mol):

bond	radicals formed	enthalpy of homolysis (kJ/mol)
C-N	C=CN1C[CH]OCC1 + amino radical, [NH2]	381.6
C-H	C=CN1[CH]C(N)OCC1 + hydrogen atom, [H]	383.8
C-H	C=CN1[CH]COC(N)C1 + hydrogen atom, [H]	385.6
C-H	C=CN1CCO[C](N)C1 + hydrogen atom, [H]	399.8
C-N	vinyl radical, [CH]=C + NC1C[N]CCO1	405.1
C-H	C=CN1C[CH]OC(N)C1 + hydrogen atom, [H]	405.9
N-H	C=CN1CCOC([NH])C1 + hydrogen atom, [H]	431.6
C-H	C=[C]N1CCOC(N)C1 + hydrogen atom, [H]	450.1
C-H	[CH]=CN1CCOC(N)C1 + hydrogen atom, [H]	470.3